**Conformers, calculated (isolated molecules, atoms numbered as in the SMILES, hydrogens last, from a machine-learned potential, ±0.4 kJ/mol)**

NCO/N=C/c1ccccc1

conformer: shape | energy above the lowest (kJ/mol)
- 1: H12-N1-C2-O3 -63°; N1-C2-O3-N4 70°; C2-O3-N4-C5 -178°; N4-C5-C6-C7 178° | 0.00
- 2: H12-N1-C2-O3 -60°; N1-C2-O3-N4 -180°; C2-O3-N4-C5 -180°; N4-C5-C6-C7 180° | 5.85
- 3: H12-N1-C2-O3 91°; N1-C2-O3-N4 -73°; C2-O3-N4-C5 174°; N4-C5-C6-C7 -180° | 16.87
- 4: H12-N1-C2-O3 -112°; N1-C2-O3-N4 178°; C2-O3-N4-C5 -180°; N4-C5-C6-C7 -179° | 21.20

C=C/C=C(\C(=O)[S@](C)=O)c1ccc(C)cc1

- 1: C1-C2-C3-C4 179°; C3-C4-C5-O6 51°; C4-C5-S7-C8 136°; C3-C4-C10-C11 -143° | 0.00
- 2: C1-C2-C3-C4 179°; C3-C4-C5-O6 54°; C4-C5-S7-C8 132°; C3-C4-C10-C11 36° | 0.05
- 3: C1-C2-C3-C4 -179°; C3-C4-C5-O6 -66°; C4-C5-S7-C8 116°; C3-C4-C10-C11 -42° | 2.43
- 4: C1-C2-C3-C4 177°; C3-C4-C5-O6 -109°; C4-C5-S7-C8 107°; C3-C4-C10-C11 -37° | 3.02

O=C(/C=C\[SiH3])CCF

- 1: O1-C2-C3-C4 0°; O1-C2-C6-C7 0°; C2-C6-C7-F8 180° | 0.00
- 2: O1-C2-C3-C4 4°; O1-C2-C6-C7 88°; C2-C6-C7-F8 65° | 3.71
- 3: O1-C2-C3-C4 2°; O1-C2-C6-C7 65°; C2-C6-C7-F8 -178° | 6.84
- 4: O1-C2-C3-C4 -180°; O1-C2-C6-C7 0°; C2-C6-C7-F8 180° | 17.17

17
O=C(/C=C\[SiH3])CCF conformer 1, 0.00 kJ/mol
O -0.45 -0.35 0.87
C 0.26 0.19 0.04
C -0.01 0.01 -1.41
C -1.04 -0.75 -1.81
Si -2.23 -1.66 -0.68
C 1.42 1.06 0.43
C 1.59 1.15 1.93
F 2.68 1.96 2.21
H 0.64 0.52 -2.11
H -1.19 -0.84 -2.88
H -1.56 -2.69 0.12
H -3.02 -0.73 0.15
H -3.17 -2.34 -1.60
H 1.28 2.05 0.00
H 2.33 0.66 -0.03
H 0.71 1.59 2.40
H 1.77 0.17 2.37

17
O=C(/C=C\[SiH3])CCF conformer 2, 3.71 kJ/mol
O 1.22 0.43 -0.45
C 0.01 0.25 -0.48
C -0.78 0.29 0.77
C -0.19 0.61 1.93
Si 1.63 1.04 2.14
C -0.69 -0.06 -1.78
C -0.69 -1.55 -2.05
F -1.45 -2.19 -1.08
H -1.83 0.05 0.70
H -0.82 0.63 2.82
H 2.51 -0.11 1.87
H 1.77 1.38 3.58
H 2.02 2.22 1.37
H -0.15 0.44 -2.58
H -1.72 0.31 -1.76
H -1.14 -1.77 -3.01
H 0.31 -1.96 -2.01

17
O=C(/C=C\[SiH3])CCF conformer 3, 6.84 kJ/mol
O 0.86 -0.35 -0.79
C -0.24 0.02 -0.40
C -0.35 1.05 0.65
C 0.76 1.62 1.16
Si 2.52 1.22 0.63
C -1.49 -0.60 -0.97
C -1.55 -2.07 -0.58
F -2.68 -2.64 -1.14
H -1.34 1.33 0.98
H 0.61 2.37 1.93
H 2.76 1.54 -0.78
H 3.36 2.11 1.45
H 2.89 -0.17 0.96
H -1.45 -0.53 -2.05
H -2.38 -0.09 -0.61
H -1.62 -2.19 0.50
H -0.67 -2.60 -0.95

17
O=C(/C=C\[SiH3])CCF conformer 4, 17.17 kJ/mol
O 1.61 -1.51 1.22
C 0.92 -0.85 0.47
C 1.13 -0.97 -0.99
C 0.48 -0.34 -1.99
Si -0.91 0.92 -2.02
C -0.14 0.08 1.02
C -0.17 0.03 2.53
F -1.16 0.91 2.97
H 1.92 -1.68 -1.22
H 0.83 -0.61 -2.98
H -0.53 2.16 -1.32
H -2.14 0.38 -1.42
H -1.16 1.22 -3.44
H 0.06 1.10 0.68
H -1.11 -0.20 0.62
H 0.78 0.35 2.96
H -0.41 -0.96 2.89

CSc1cc2cncc(C)c2c(/N=C/c2ccnnc2)c1SC

- 1: C1-S2-C3-C4 -5°; C11-C12-N13-C14 117°; N13-C14-C15-C16 -4°; C12-C21-S22-C23 106° | 0.00
- 2: C1-S2-C3-C4 109°; C11-C12-N13-C14 113°; N13-C14-C15-C16 -178°; C12-C21-S22-C23 -59° | 6.47
- 3: C1-S2-C3-C4 114°; C11-C12-N13-C14 -118°; N13-C14-C15-C16 178°; C12-C21-S22-C23 68° | 7.69
- 4: C1-S2-C3-C4 -106°; C11-C12-N13-C14 -116°; N13-C14-C15-C16 5°; C12-C21-S22-C23 -109° | 8.77